A distorted molecule, computed positions (Å) and forces (kcal/mol/Å, ±0.2). Atoms in the order of the SMILES, hydrogens last

**C/N=C(/CP(C)C)OC**

Energy above the relaxed shape: 8.6 kcal/mol

{"atoms": ["C", "N", "C", "C", "P", "C", "C", "O", "C", "H", "H", "H", "H", "H", "H", "H", "H", "H", "H", "H", "H", "H", "H"],
 "positions": [[-2.24, -1.988, -1.273], [-1.774, -0.771, -0.586], [-0.743, -0.878, 0.127], [-0.194, 0.392, 0.791], [1.265, 1.064, -0.118], [0.371, 1.745, -1.598], [1.564, 2.542, 0.872], [-0.185, -2.036, 0.297], [0.913, -2.153, 1.263], [-1.442, -2.418, -1.859], [-3.084, -1.742, -1.881], [-2.519, -2.687, -0.539], [-0.988, 1.088, 0.817], [0.122, 0.158, 1.798], [-0.119, 0.956, -2.167], [1.073, 2.309, -2.178], [-0.429, 2.408, -1.262], [1.965, 2.295, 1.833], [0.585, 3.132, 0.968], [2.245, 3.188, 0.339], [1.289, -3.188, 1.178], [1.738, -1.531, 0.992], [0.582, -1.967, 2.279]],
 "forces": [[18.5, 29.5, 7.4], [-20.1, 6.6, -27.4], [-17.0, 61.5, 9.3], [14.0, -38.5, -9.2], [-2.5, -19.8, -18.4], [-8.5, -1.6, 25.1], [-46.7, 31.8, -11.6], [56.8, -53.0, 32.1], [-10.1, -27.9, -17.8], [3.9, -4.2, -7.6], [-8.8, 3.2, -8.8], [-11.3, -26.9, 19.2], [-19.9, 19.1, 0.4], [2.3, 2.3, 8.5], [8.0, -1.3, -0.5], [7.2, 4.1, -12.8], [0.3, 3.0, 0.3], [4.0, -2.2, 12.2], [29.9, -16.9, 3.9], [8.9, 3.6, -1.4], [-12.4, 10.1, 1.3], [7.0, 16.3, -3.8], [-3.8, 1.2, -0.3]]}

Bond to hydrogen, length, relaxed length, force on H away from its neighbour:
C1–H10 1.079 1.091 8.7
C1–H11 1.069 1.086 12.7
C1–H12 1.051 1.090 34.3
C4–H13 1.056 1.089 27.6
C4–H14 1.081 1.089 8.1
C6–H15 1.089 1.088 -2.4
C6–H16 1.071 1.090 13.8
C6–H17 1.092 1.091 1.7
C7–H18 1.070 1.090 13.0
C7–H19 1.147 1.091 -33.9
C7–H20 1.079 1.089 8.5
C9–H21 1.104 1.085 -13.8
C9–H22 1.068 1.089 15.9
C9–H23 1.085 1.090 1.1